## Computed geometry (isolated molecules, Å, at the energy minimum)

24
C9H13NO
C -0.76 -1.36 -0.15
H -0.09 -2.21 0.05
C 0.00 -0.28 -0.85
C -0.40 -0.47 2.04
H -1.73 -2.79 1.89
H 0.24 -1.32 2.34
H -1.55 -1.71 -0.82
C -2.27 -1.88 1.61
H -0.90 -0.09 2.93
C 1.38 2.03 -2.17
H 0.44 1.92 -2.71
C 0.94 3.26 0.15
C 1.26 -0.40 -1.27
C 1.13 2.71 -0.90
H -2.76 -1.48 2.50
H 2.06 2.61 -2.78
H 1.81 -1.32 -1.12
O 3.12 0.43 -2.42
C 2.01 0.65 -1.98
H -3.04 -2.14 0.88
H 0.24 0.31 1.63
H -0.53 0.65 -0.98
H 0.77 3.76 1.08
N -1.39 -0.86 1.06
SMILES: C#CCC(=O)/C=C/CN(C)C

24
C9H13NO
H 0.22 3.42 -1.35
H -1.20 -2.28 3.25
N 1.36 1.62 -1.18
C -1.74 -1.99 2.35
H -2.12 -4.91 0.07
H 1.82 3.43 -2.11
C 0.26 -1.17 0.99
H 0.92 1.72 0.85
H 0.90 -0.05 -2.36
C -0.97 -0.83 1.72
C 0.63 1.13 -0.03
C 0.95 -0.31 0.23
H -2.71 -1.60 2.66
H 1.86 -0.66 -0.25
H 1.40 1.39 -3.26
H 0.61 -2.20 1.07
H -0.23 1.31 -2.56
C -2.01 -4.08 0.72
C -1.89 -3.14 1.47
C 0.83 1.04 -2.40
O -1.36 0.31 1.87
C 1.26 3.07 -1.25
H -0.46 1.27 -0.13
H 1.69 3.51 -0.35
SMILES: C#CCC(=O)/C=C\CN(C)C

19
C6H7NO5
H 1.85 -1.46 1.34
N -0.67 3.17 -3.97
C 0.86 -1.77 1.68
H 1.14 -0.56 4.60
O -0.11 -1.62 0.66
C 0.48 -0.96 2.90
H -0.37 0.12 -3.28
C -0.47 2.20 -3.38
C -0.24 0.97 -2.62
O 1.43 -1.08 3.84
H -1.07 1.71 -0.76
H 0.87 -2.82 1.93
H 0.77 0.97 -2.24
O 0.73 0.44 0.27
C -0.08 -0.42 0.07
O -1.10 -0.36 -0.78
H -2.26 0.91 -1.82
C -1.23 0.89 -1.46
O -0.53 -0.32 3.02
SMILES: N#CCCOC(=O)OCC(=O)O